# Calculated reaction energies (gas phase, 298.15 K, ±3 kJ/mol)

reaction	reaction enthalpy (kJ/mol)	ΔG (kJ/mol)
C=CC1CNCCO1 ⇌ C#CC1CNCCO1 + hydrogen, [H][H]	182	144
acetylene, C#C + CC1CNCCO1 ⇌ C#CC1CNCCO1 + methane, C	-8	-9
O=C1CCC(C2CC=CCC2)CC1S ⇌ C=CC1CCC(=O)C(S)C1 + 1,3-butadiene, C=CC=C	159	96
C=CC1CCC(O)C(S)C1 ⇌ C=CC1CCC(=O)C(S)C1 + hydrogen, [H][H]	71	31
CSc1cccnc1-c1cccc(Cl)c1 + hydrogen chloride, Cl ⇌ CSc1cccnc1-c1ccccc1 + chlorine, ClCl	123	121
CS(=O)c1cccnc1-c1ccccc1 + water, O ⇌ CSc1cccnc1-c1ccccc1 + hydrogen peroxide, OO	218	210
CC(F)(Cl)OC(F)(F)F + hydrogen chloride, Cl ⇌ CC(F)OC(F)(F)F + chlorine, ClCl	109	105
ethane, CC + FCOC(F)(F)F ⇌ CC(F)OC(F)(F)F + methane, C	-41	-37
COc1ccc([N+](=O)[O-])c(Cl)n1 + water, O ⇌ COc1cccc(Cl)n1 + nitric acid, O[N+](=O)[O-]	95	89
COc1cc(Cl)cc(Cl)n1 + hydrogen chloride, Cl ⇌ COc1cccc(Cl)n1 + chlorine, ClCl	120	118
CC(C)C(N)(Cl)C(=O)OCC#N + hydrogen chloride, Cl ⇌ CC(C)C(N)C(=O)OCC#N + chlorine, ClCl	132	127
CC(C)C(N)C(=O)OCC(N)=O ⇌ CC(C)C(N)C(=O)OCC#N + water, O	94	43
CC=NC(=O)Cc1ccco1 + FCF ⇌ O=C(Cc1ccco1)N=CC(F)F + methane, C	-7	2
O=C(N=CC(F)F)C(Cl)c1ccco1 + hydrogen chloride, Cl ⇌ O=C(Cc1ccco1)N=CC(F)F + chlorine, ClCl	99	96
CB(C)CNC=O + ethane, CC ⇌ CB(C)CNC(C)=O + methane, C	-36	-35
C#Cc1ccc2c(C(C)Br)c[nH]c2c1 ⇌ C#Cc1ccc2c(C=C)c[nH]c2c1 + hydrogen bromide, Br	71	25
C#Cc1ccc2c(CC)c[nH]c2c1 ⇌ C#Cc1ccc2c(C=C)c[nH]c2c1 + hydrogen, [H][H]	117	81
CN(CC(=O)OCCl)C(=O)CC#N + hydrogen chloride, Cl ⇌ COC(=O)CN(C)C(=O)CC#N + chlorine, ClCl	117	113
CN(CC(=O)O)C(=O)CC#N + methanol, CO ⇌ COC(=O)CN(C)C(=O)CC#N + water, O	-22	-16
ammonia, N + O=C(O)N1CCOC([N+](=O)[O-])C1 ⇌ NC(=O)N1CCOC([N+](=O)[O-])C1 + water, O	7	7
NC(=O)N1CC([N+](=O)[O-])OCC1Cl + hydrogen chloride, Cl ⇌ NC(=O)N1CCOC([N+](=O)[O-])C1 + chlorine, ClCl	135	133
C#CCC(OCC=C)C1CC=CCC1 ⇌ C#CCC(C=C)OCC=C + 1,3-butadiene, C=CC=C	165	101
C#CCC(CCO)OCC=C ⇌ C#CCC(C=C)OCC=C + water, O	42	-6